Calculated enthalpies of homolysis (gas phase, 298.15 K, some bonds left out, ±0.017 eV)

**CPC(C)C**

| bond | radicals formed | enthalpy of homolysis (eV) |
| --- | --- | --- |
| C-P | C[PH] + C[CH]C (isopropyl radical) | 3.000 |
| C-P | [CH3] (methyl radical) + CC(C)[PH] | 3.172 |
| P-H | C[P]C(C)C + [H] (hydrogen atom) | 3.509 |
| C-C | C[CH]PC + [CH3] (methyl radical) | 3.653 |
| C-H | CP[C](C)C + [H] (hydrogen atom) | 4.062 |
| C-H | [CH2]PC(C)C + [H] (hydrogen atom) | 4.225 |
| C-H | [CH2]C(C)PC + [H] (hydrogen atom) | 4.329 |

**CPC(N)=O**

| bond | radicals formed | enthalpy of homolysis (eV) |
| --- | --- | --- |
| C-P | C[PH] + N[C]=O | 2.889 |
| C-P | [CH3] (methyl radical) + NC(=O)[PH] | 3.234 |
| P-H | C[P]C(N)=O + [H] (hydrogen atom) | 3.450 |
| C-N | CP[C]=O + [NH2] (amino radical) | 3.979 |
| C-H | [CH2]PC(N)=O + [H] (hydrogen atom) | 4.272 |

**CPC1CC1**

| bond | radicals formed | enthalpy of homolysis (eV) |
| --- | --- | --- |
| C-P | [CH3] (methyl radical) + [PH]C1CC1 | 3.134 |
| P-H | C[P]C1CC1 + [H] (hydrogen atom) | 3.494 |
| C-P | C[PH] + [CH]1CC1 | 3.538 |
| C-H | [CH2]PC1CC1 + [H] (hydrogen atom) | 4.233 |
| C-H | CP[C]1CC1 + [H] (hydrogen atom) | 4.398 |
| C-H | CPC1[CH]C1 + [H] (hydrogen atom) | 4.705 |

**CPC=O**

| bond | radicals formed | enthalpy of homolysis (eV) |
| --- | --- | --- |
| C-P | C[PH] + [CH]=O (formyl radical) | 2.741 |
| C-P | [CH3] (methyl radical) + O=C[PH] | 3.222 |
| P-H | C[P]C=O + [H] (hydrogen atom) | 3.459 |
| C-H | CP[C]=O + [H] (hydrogen atom) | 3.589 |
| C-H | [CH2]PC=O + [H] (hydrogen atom) | 4.272 |